## Enthalpies of isomers, computed (gas phase, 298.15 K, from a machine-learned potential, ±0.3 kcal/mol)

### C15H22OSi

{"isomer": "C=C(CO/C=C/c1ccc(C)cc1)[Si](C)(C)C", "delta_h_relative_to_the_lowest_isomer_listed_kcal_per_mol": 1.2}
{"isomer": "C=C(CO/C=C\\c1ccc(C)cc1)[Si](C)(C)C", "delta_h_relative_to_the_lowest_isomer_listed_kcal_per_mol": 0.0}

### C12H22O

{"isomer": "CC(C)[C@H]1CCC(=O)[C@H](C(C)C)C1", "delta_h_relative_to_the_lowest_isomer_listed_kcal_per_mol": 0.7}
{"isomer": "CC(C)[C@H]1CCC(=O)[C@@H](C(C)C)C1", "delta_h_relative_to_the_lowest_isomer_listed_kcal_per_mol": 0.0}

### C17H26FNO4

{"isomer": "C#C[C@]1(F)CCC[C@](CCO)(O[C@@H]2C[C@@H](C(=O)O)[C@@H](C)CN2)C1", "delta_h_relative_to_the_lowest_isomer_listed_kcal_per_mol": 3.8}
{"isomer": "C#C[C@]1(F)CCC[C@](CCO)(O[C@H]2C[C@@H](C(=O)O)[C@H](C)CN2)C1", "delta_h_relative_to_the_lowest_isomer_listed_kcal_per_mol": 1.3}
{"isomer": "C#C[C@]1(F)CCC[C@](CCO)(O[C@H]2C[C@H](C(=O)O)[C@@H](C)CN2)C1", "delta_h_relative_to_the_lowest_isomer_listed_kcal_per_mol": 1.1}
{"isomer": "C#C[C@]1(F)CCC[C@@](CCO)(O[C@H]2C[C@H](C(=O)O)[C@@H](C)CN2)C1", "delta_h_relative_to_the_lowest_isomer_listed_kcal_per_mol": 0.0}

### C9H15N

{"isomer": "C(=N\\CC1CC1)/C1CCC1", "delta_h_relative_to_the_lowest_isomer_listed_kcal_per_mol": 9.4}
{"isomer": "C=CC/C=N/CC1CCC1", "delta_h_relative_to_the_lowest_isomer_listed_kcal_per_mol": 2.9}
{"isomer": "C=C(C)C/N=C/C1CCC1", "delta_h_relative_to_the_lowest_isomer_listed_kcal_per_mol": 0.0}